# Wheel of single atoms of C, Cl and Mg, C9Cl8Mg9, computed

Start (Å):
C 6.45 -0.05 -0.12
Mg 4.84 4.15 -0.00
C 3.25 5.69 -0.07
Cl 1.18 6.23 -0.05
Mg -1.00 6.29 -0.04
C -3.19 5.74 -0.00
Cl -4.96 3.96 -0.08
Mg -5.93 2.16 0.05
C -6.42 -0.04 -0.07
Cl -5.93 -2.29 0.01
Mg -4.81 -4.07 0.00
C -3.20 -5.71 -0.04
Cl -1.10 -6.39 0.07
Mg 1.05 -6.13 -0.15
C 3.19 -5.68 -0.05
Cl 5.03 -4.02 -0.07
Mg 5.91 -2.24 0.02
C -4.36 -0.06 0.01
Cl -2.12 -0.02 0.06
Mg -0.10 -0.02 0.10
C 2.12 0.03 -0.01
Cl 4.43 0.04 0.01
Mg 0.15 -4.32 -0.02
C -0.00 -2.16 0.04
Cl -0.02 2.25 0.09
Mg 0.05 4.49 0.08

Relaxed: C9Cl8Mg9
Energy released: 43.0 eV, ±2%

Relaxed positions (Å):
C (3.80, 0.96, -0.42); Mg (5.61, 1.95, -0.61); C (7.39, 2.90, -0.81); Cl (0.74, 5.25, 0.23); Mg (0.97, 6.22, 2.36); C (-0.77, 5.43, 3.13); Cl (-3.09, 4.49, -0.11); Mg (-2.90, 2.19, -0.64); C (-4.29, 0.74, -0.48); Cl (-8.41, -4.54, 0.25); Mg (-7.13, -2.79, 0.00); C (-5.95, -1.22, -0.23); Cl (0.48, -10.11, -0.39); Mg (1.08, -8.01, -0.28); C (1.61, -6.04, -0.20); Cl (4.23, -2.98, -0.00); Mg (3.03, -0.99, -0.26); C (-5.13, -0.23, -0.35); Cl (-1.08, 2.02, -2.19); Mg (0.27, 1.08, -0.54); C (0.80, -0.92, -0.38); Cl (2.46, 2.21, -0.48); Mg (2.03, -4.03, -0.14); C (1.10, -2.12, -0.30); Cl (-1.08, 1.98, 1.26); Mg (-1.28, 4.39, 1.35)